## Enthalpies of isomers (calculated, gas phase, 298.15 K)

### C18H22N2O2 (±0.04 eV)

| isomer | enthalpy above the lowest of these (eV) |
| --- | --- |
| CCO[C@@H]1C[C@@H](CN)[C@H]1NC(=O)c1ccc2ccccc2c1 | 0.000 |
| CC(=O)c1nccc2c(CN)ccc(OCC3CCCC3)c12 | 0.152 |
| O=C(O)n1ccc(CCC[C@@H]2C[C@H]2CNc2ccccc2)c1 | 0.193 |
| CC(=O)[C@@H](N)[C@@]12CC[C@@H](C#Cc3ccccc3)[C@@H]1OCNC2 | 1.845 |

### C15H27N3O3S (±0.014 eV)

| isomer | enthalpy above the lowest of these (eV) |
| --- | --- |
| C/C=C(\C1CCCC1)S(=O)(=O)N[C@@]12CCN[C@@H]1CCOCN2 | 0.000 |
| C/C=C(\C1CCCC1)S(=O)(=O)N[C@@]12CCN[C@H]1CCOCN2 | 0.034 |
| C/C=C(/C1CCCC1)S(=O)(=O)N[C@@]12CCN[C@H]1CCOCN2 | 0.083 |
| C/C=C(/C1CCCC1)S(=O)(=O)N[C@@]12CCN[C@@H]1CCOCN2 | 0.145 |

### C8H9Cl2NO3S (±0.011 eV)

| isomer | enthalpy above the lowest of these (eV) |
| --- | --- |
| C#C[C@@H](N)[C@H]1S[C@@H](C(=O)OC)OC1(Cl)Cl | 0.000 |
| C#C[C@@H](N)[C@H]1S[C@H](C(=O)OC)OC1(Cl)Cl | 0.024 |
| C#C[C@@H](N)[C@@H]1S[C@@H](C(=O)OC)OC1(Cl)Cl | 0.027 |
| C#C[C@@H](N)[C@@H]1S[C@H](C(=O)OC)OC1(Cl)Cl | 0.041 |

### C9H15BrO (±0.02 eV)

| isomer | enthalpy above the lowest of these (eV) |
| --- | --- |
| CC(C)[C@@H]1CCC(=O)[C@@H](Br)C1 | 0.000 |
| CC(C)(C)CC(=O)/C=C/CBr | 0.672 |
| C=CC[C@@H](Br)CCCC(C)=O | 0.718 |
| CC(=O)CC[C@@H](Br)C1CCC1 | 0.787 |
| C=C[C@@H](Br)O/C=C/C(C)(C)C | 1.646 |
| C=C[C@@H](O/C=C\Br)C(C)(C)C | 1.722 |

### C8H7F2NO (±0.01 eV)

| isomer | enthalpy above the lowest of these (eV) |
| --- | --- |
| O/N=C/c1cccc(C(F)F)c1 | 0.000 |
| O/N=C\c1cccc(C(F)F)c1 | 0.097 |

### C11H12FNO (±0.01 eV)

| isomer | enthalpy above the lowest of these (eV) |
| --- | --- |
| Cc1ccc(CC(=O)/N=C\CF)cc1 | 0.000 |
| Cc1ccc(CC(=O)/N=C/CF)cc1 | 0.003 |

### C14H21N3O2S2 (±0.013 eV)

| isomer | enthalpy above the lowest of these (eV) |
| --- | --- |
| O=S(=O)(NCc1ccccc1)[C@@H]1C[C@H]2CCN[C@@H]2SCN1 | 0.000 |
| O=S(=O)(NCc1ccccc1)[C@@H]1C[C@@H]2CCN[C@@H]2SCN1 | 0.025 |
| O=S(=O)(NCc1ccccc1)[C@@H]1C[C@H]2CCN[C@H]2SCN1 | 0.082 |
| O=S(=O)(NCc1ccccc1)[C@@H]1C[C@@H]2CCN[C@H]2SCN1 | 0.105 |

### C9H12BrN3O2S (±0.011 eV)

| isomer | enthalpy above the lowest of these (eV) |
| --- | --- |
| C[C@@]1(Br)CC[C@@H](NC(=O)c2csnn2)OC1 | 0.000 |
| C[C@@]1(Br)CC[C@H](NC(=O)c2csnn2)OC1 | 0.028 |